Calculated vibrations (isolated molecules, harmonic)

**CN/C=C\n1nnnc1CC(=O)[C@@H]1NCCC[C@]1(Br)B(O)O, C11H18BBrN6O3**

Frequencies (harmonic, cm-1): 11, 15, 29, 53, 57, 74, 103, 108, 119, 133, 139, 145, 154, 169, 181, 209, 214, 244, 280, 298, 314, 321, 328, 339, 367, 405, 425, 503, 512, 514, 551, 568, 581, 620, 626, 647, 654, 665, 688, 722, 724, 757, 801, 828, 843, 858, 892, 915, 926, 943, 965, 1004, 1006, 1009, 1031, 1033, 1046, 1092, 1111, 1124, 1127, 1141, 1142, 1153, 1168, 1183, 1196, 1211, 1223, 1249, 1278, 1291, 1317, 1321, 1341, 1350, 1362, 1372, 1380, 1387, 1403, 1422, 1433, 1448, 1471, 1476, 1490, 1501, 1502, 1510, 1513, 1521, 1540, 1576, 1739, 1774, 3016, 3025, 3033, 3036, 3040, 3048, 3088, 3094, 3105, 3112, 3123, 3139, 3186, 3266, 3520, 3576, 3833, 3855
Zero-point energy: 835.0 kJ/mol
Entropy at 298.15 K (vibrations below 60 cm^-1 counted as 60): 657.8 J/(mol K)
Rotational constants (GHz): 0.374, 0.131, 0.113

**O=S(=O)(Cc1ccccc1)NCBr, C8H10BrNO2S**

Frequencies (harmonic, cm-1): 27, 51, 60, 76, 101, 180, 246, 267, 280, 305, 367, 411, 436, 466, 489, 530, 546, 583, 614, 628, 711, 724, 768, 826, 835, 863, 904, 941, 952, 993, 1010, 1020, 1051, 1099, 1143, 1157, 1176, 1194, 1204, 1227, 1242, 1292, 1297, 1333, 1368, 1405, 1453, 1459, 1489, 1490, 1535, 1633, 1654, 3068, 3137, 3138, 3183, 3189, 3196, 3203, 3211, 3222, 3593
Zero-point energy: 462.1 kJ/mol
Entropy at 298.15 K (vibrations below 60 cm^-1 counted as 60): 477.2 J/(mol K)
Rotational constants (GHz): 0.732, 0.389, 0.279

**O/N=C/c1cncnc1O, C5H5N3O2**

Frequencies (harmonic, cm-1): 110, 173, 177, 207, 340, 379, 385, 410, 474, 513, 583, 598, 707, 752, 812, 819, 940, 946, 978, 1015, 1028, 1145, 1204, 1268, 1274, 1312, 1368, 1427, 1450, 1473, 1506, 1607, 1656, 1679, 3133, 3161, 3196, 3500, 3836
Zero-point energy: 284.4 kJ/mol
Entropy at 298.15 K (vibrations below 60 cm^-1 counted as 60): 370.1 J/(mol K)
Rotational constants (GHz): 3.207, 0.914, 0.711

**O/N=C\c1cncnc1O, C5H5N3O2**

Frequencies (harmonic, cm-1): 27, 131, 211, 241, 270, 378, 445, 447, 521, 533, 588, 597, 622, 724, 809, 858, 907, 922, 953, 966, 1018, 1120, 1181, 1212, 1284, 1333, 1364, 1372, 1406, 1445, 1496, 1612, 1649, 1692, 3198, 3209, 3261, 3776, 3840
Zero-point energy: 284.8 kJ/mol
Entropy at 298.15 K (vibrations below 60 cm^-1 counted as 60): 375.3 J/(mol K)
Rotational constants (GHz): 2.409, 1.109, 0.760

**CC(=O)O[C@@H](CF)CC(C)(C)C, C9H17FO2**

Frequencies (harmonic, cm-1): 34, 37, 54, 75, 94, 102, 178, 205, 233, 237, 258, 287, 309, 336, 358, 378, 392, 412, 477, 511, 530, 610, 662, 759, 840, 899, 948, 951, 956, 962, 978, 992, 1041, 1053, 1072, 1076, 1086, 1139, 1153, 1223, 1241, 1270, 1280, 1296, 1325, 1348, 1362, 1403, 1405, 1408, 1423, 1432, 1437, 1474, 1480, 1486, 1488, 1492, 1493, 1514, 1515, 1518, 1524, 1800, 3023, 3025, 3027, 3032, 3060, 3065, 3078, 3099, 3100, 3102, 3106, 3106, 3108, 3113, 3128, 3141, 3182
Zero-point energy: 662.8 kJ/mol
Entropy at 298.15 K (vibrations below 60 cm^-1 counted as 60): 501.6 J/(mol K)
Rotational constants (GHz): 1.042, 0.663, 0.484

**C[C@@H]1C[C@@H](S(=O)(=O)Nc2cccc3ccccc23)O[C@@H](NO)S1, C15H18N2O4S2**

Frequencies (harmonic, cm-1): 16, 26, 45, 63, 84, 89, 100, 128, 148, 176, 180, 206, 221, 240, 241, 254, 268, 297, 318, 331, 361, 381, 414, 417, 424, 449, 455, 472, 508, 511, 529, 542, 576, 584, 620, 637, 657, 659, 673, 742, 761, 773, 790, 800, 808, 822, 844, 864, 880, 903, 918, 936, 949, 970, 987, 992, 999, 1021, 1038, 1046, 1051, 1065, 1106, 1111, 1140, 1146, 1159, 1162, 1189, 1191, 1197, 1209, 1230, 1273, 1286, 1292, 1297, 1301, 1338, 1342, 1357, 1382, 1385, 1395, 1399, 1409, 1416, 1434, 1450, 1484, 1488, 1492, 1499, 1500, 1507, 1558, 1626, 1642, 1675, 3021, 3037, 3044, 3047, 3091, 3108, 3117, 3127, 3177, 3182, 3184, 3195, 3203, 3207, 3221, 3488, 3598, 3823
Zero-point energy: 850.5 kJ/mol
Entropy at 298.15 K (vibrations below 60 cm^-1 counted as 60): 623.2 J/(mol K)
Rotational constants (GHz): 0.316, 0.201, 0.156